Computed effects of one substituent (gas phase, 298.15 K, from a machine-learned potential, ±2 kJ/mol)

**Deprotonation enthalpy**

| substituent | molecule | product | deprotonation enthalpy (kJ/mol) |
| --- | --- | --- | --- |
| methylsulfonyl | C=CCC(=O)Nc1cccc(S(C)(=O)=O)c1 | C=C[CH-]C(=O)Nc1cccc(S(C)(=O)=O)c1 | 1445.1 |
| cyano | C=CCC(=O)Nc1cccc(C#N)c1 | C=C[CH-]C(=O)Nc1cccc(C#N)c1 | 1454.6 |
| trifluoromethyl | C=CCC(=O)Nc1cccc(C(F)(F)F)c1 | C=C[CH-]C(=O)Nc1cccc(C(F)(F)F)c1 | 1454.9 |
| bromo | C=CCC(=O)Nc1cccc(Br)c1 | C=C[CH-]C(=O)Nc1cccc(Br)c1 | 1459.3 |
| chloro | C=CCC(=O)Nc1cccc(Cl)c1 | C=C[CH-]C(=O)Nc1cccc(Cl)c1 | 1459.5 |
| formyl | C=CCC(=O)Nc1cccc(C=O)c1 | C=C[CH-]C(=O)Nc1cccc(C=O)c1 | 1464.0 |
| methoxycarbonyl | C=CCC(=O)Nc1cccc(C(=O)OC)c1 | C=C[CH-]C(=O)Nc1cccc(C(=O)OC)c1 | 1464.6 |
| acetoxy | C=CCC(=O)Nc1cccc(OC(C)=O)c1 | C=C[CH-]C(=O)Nc1cccc(OC(C)=O)c1 | 1465.5 |
| ethynyl | C#Cc1cccc(NC(=O)CC=C)c1 | C#Cc1cccc(NC(=O)[CH-]C=C)c1 | 1467.2 |
| mercapto | C=CCC(=O)Nc1cccc(S)c1 | C=C[CH-]C(=O)Nc1cccc(S)c1 | 1467.5 |
| phenyl | C=CCC(=O)Nc1cccc(-c2ccccc2)c1 | C=C[CH-]C(=O)Nc1cccc(-c2ccccc2)c1 | 1468.4 |
| hydroxymethyl | C=CCC(=O)Nc1cccc(CO)c1 | C=C[CH-]C(=O)Nc1cccc(CO)c1 | 1474.1 |
| tert-butyl | C=CCC(=O)Nc1cccc(C(C)(C)C)c1 | C=C[CH-]C(=O)Nc1cccc(C(C)(C)C)c1 | 1475.6 |
| ethyl | C=CCC(=O)Nc1cccc(CC)c1 | C=C[CH-]C(=O)Nc1cccc(CC)c1 | 1476.1 |
| isopropyl | C=CCC(=O)Nc1cccc(C(C)C)c1 | C=C[CH-]C(=O)Nc1cccc(C(C)C)c1 | 1476.5 |
| acetamido | C=CCC(=O)Nc1cccc(NC(C)=O)c1 | C=C[CH-]C(=O)Nc1cccc(NC(C)=O)c1 | 1476.9 |
| methyl | C=CCC(=O)Nc1cccc(C)c1 | C=C[CH-]C(=O)Nc1cccc(C)c1 | 1477.1 |
| amino | C=CCC(=O)Nc1cccc(N)c1 | C=C[CH-]C(=O)Nc1cccc(N)c1 | 1478.1 |
| dimethylamino | C=CCC(=O)Nc1cccc(N(C)C)c1 | C=C[CH-]C(=O)Nc1cccc(N(C)C)c1 | 1478.6 |
| aminomethyl | C=CCC(=O)Nc1cccc(CN)c1 | C=C[CH-]C(=O)Nc1cccc(CN)c1 | 1479.5 |

**Proton affinity**

| substituent | molecule | product | proton affinity (kJ/mol) |
| --- | --- | --- | --- |
| cyano | N#CN1CCN(F)CC1 | N#CN1CC[NH+](F)CC1 | 823.8 |
| nitro | O=[N+]([O-])N1CCN(F)CC1 | O=[N+]([O-])N1CC[NH+](F)CC1 | 829.2 |
| formyl | O=CN1CCN(F)CC1 | O=CN1CC[NH+](F)CC1 | 840.9 |
| carboxy | O=C(O)N1CCN(F)CC1 | O=C(O)N1CC[NH+](F)CC1 | 851.4 |
| ethynyl | C#CN1CCN(F)CC1 | C#CN1CC[NH+](F)CC1 | 858.1 |
| mercapto | FN1CCN(S)CC1 | F[NH+]1CCN(S)CC1 | 859.4 |
| methylsulfonyl | CS(=O)(=O)N1CCN(F)CC1 | CS(=O)(=O)N1CC[NH+](F)CC1 | 864.5 |
| methylthio | CSN1CCN(F)CC1 | CSN1CC[NH+](F)CC1 | 868.3 |
| amino | NN1CCN(F)CC1 | NN1CC[NH+](F)CC1 | 871.7 |
| hydroxy | ON1CCN(F)CC1 | ON1CC[NH+](F)CC1 | 872.7 |
| phenyl | FN1CCN(c2ccccc2)CC1 | F[NH+]1CCN(c2ccccc2)CC1 | 876.0 |
| H | FN1CCNCC1 | F[NH+]1CCNCC1 | 878.9 |
| methyl | CN1CCN(F)CC1 | CN1CC[NH+](F)CC1 | 881.1 |
| ethyl | CCN1CCN(F)CC1 | CCN1CC[NH+](F)CC1 | 881.9 |
| cyclopropyl | FN1CCN(C2CC2)CC1 | F[NH+]1CCN(C2CC2)CC1 | 882.1 |
| benzyl | FN1CCN(Cc2ccccc2)CC1 | F[NH+]1CCN(Cc2ccccc2)CC1 | 885.2 |
| isopropyl | CC(C)N1CCN(F)CC1 | CC(C)N1CC[NH+](F)CC1 | 887.6 |
| aminomethyl | NCN1CCN(F)CC1 | NCN1CC[NH+](F)CC1 | 888.7 |
| tert-butyl | CC(C)(C)N1CCN(F)CC1 | CC(C)(C)N1CC[NH+](F)CC1 | 891.0 |
| acetamido | CC(=O)NN1CCN(F)CC1 | CC(=O)NN1CC[NH+](F)CC1 | 911.4 |

| substituent | molecule | product | proton affinity (kJ/mol) |
| --- | --- | --- | --- |
| nitro | O=[N+]([O-])c1cc(Cc2ccccc2)no1 | O=[N+]([O-])c1cc(Cc2ccccc2)[nH+]o1 | 834.2 |
| cyano | N#Cc1cc(Cc2ccccc2)no1 | N#Cc1cc(Cc2ccccc2)[nH+]o1 | 842.1 |
| trifluoromethyl | FC(F)(F)c1cc(Cc2ccccc2)no1 | FC(F)(F)c1cc(Cc2ccccc2)[nH+]o1 | 856.2 |
| fluoro | Fc1cc(Cc2ccccc2)no1 | Fc1cc(Cc2ccccc2)[nH+]o1 | 872.3 |
| carboxy | O=C(O)c1cc(Cc2ccccc2)no1 | O=C(O)c1cc(Cc2ccccc2)[nH+]o1 | 874.8 |
| carbamoyl | NC(=O)c1cc(Cc2ccccc2)no1 | NC(=O)c1cc(Cc2ccccc2)[nH+]o1 | 878.1 |
| acetyl | CC(=O)c1cc(Cc2ccccc2)no1 | CC(=O)c1cc(Cc2ccccc2)[nH+]o1 | 879.9 |
| chloro | Clc1cc(Cc2ccccc2)no1 | Clc1cc(Cc2ccccc2)[nH+]o1 | 880.5 |
| methoxycarbonyl | COC(=O)c1cc(Cc2ccccc2)no1 | COC(=O)c1cc(Cc2ccccc2)[nH+]o1 | 886.2 |
| hydroxymethyl | OCc1cc(Cc2ccccc2)no1 | OCc1cc(Cc2ccccc2)[nH+]o1 | 909.8 |
| vinyl | C=Cc1cc(Cc2ccccc2)no1 | C=Cc1cc(Cc2ccccc2)[nH+]o1 | 910.8 |
| acetoxy | CC(=O)Oc1cc(Cc2ccccc2)no1 | CC(=O)Oc1cc(Cc2ccccc2)[nH+]o1 | 910.9 |
| methyl | Cc1cc(Cc2ccccc2)no1 | Cc1cc(Cc2ccccc2)[nH+]o1 | 913.9 |
| ethyl | CCc1cc(Cc2ccccc2)no1 | CCc1cc(Cc2ccccc2)[nH+]o1 | 917.0 |
| aminomethyl | NCc1cc(Cc2ccccc2)no1 | NCc1cc(Cc2ccccc2)[nH+]o1 | 919.0 |
| isopropyl | CC(C)c1cc(Cc2ccccc2)no1 | CC(C)c1cc(Cc2ccccc2)[nH+]o1 | 921.1 |
| phenyl | c1ccc(Cc2cc(-c3ccccc3)on2)cc1 | c1ccc(Cc2cc(-c3ccccc3)o[nH+]2)cc1 | 922.2 |
| cyclopropyl | c1ccc(Cc2cc(C3CC3)on2)cc1 | c1ccc(Cc2cc(C3CC3)o[nH+]2)cc1 | 923.7 |
| amino | Nc1cc(Cc2ccccc2)no1 | Nc1cc(Cc2ccccc2)[nH+]o1 | 934.8 |
| dimethylamino | CN(C)c1cc(Cc2ccccc2)no1 | CN(C)c1cc(Cc2ccccc2)[nH+]o1 | 955.2 |